**Calculated bond dissociation enthalpies (isolated molecules, 298.15 K, from a machine-learned potential, ±2 kJ/mol)**

FC(F)C=CC=Cc1ccc(Cl)cc1

| bond | radicals formed | bond dissociation enthalpy (kJ/mol) |
| --- | --- | --- |
| C-C | [CH]=CC=CC(F)F + Clc1cc[c]cc1 | 497.0 |
| C-C | [CH]=CC(F)F + [CH]=Cc1ccc(Cl)cc1 | 494.4 |
| C-H | FC(F)C=CC=Cc1c[c]c(Cl)cc1 + [H] | 479.5 |
| C-H | FC(F)[C]=CC=Cc1ccc(Cl)cc1 + [H] | 473.6 |
| C-H | FC(F)C=CC=Cc1[c]cc(Cl)cc1 + [H] | 469.8 |
| C-C | F[CH]F + [CH]=CC=Cc1ccc(Cl)cc1 | 443.5 |
| C-H | FC(F)C=CC=[C]c1ccc(Cl)cc1 + [H] | 440.5 |
| C-H | FC(F)C=C[C]=Cc1ccc(Cl)cc1 + [H] | 430.7 |
| C-F | [F] + F[CH]C=CC=Cc1ccc(Cl)cc1 | 411.3 |
| C-H | FC(F)C=[C]C=Cc1ccc(Cl)cc1 + [H] | 410.4 |
| C-Cl | FC(F)C=CC=Cc1cc[c]cc1 + [Cl] | 406.3 |
| C-H | F[C](F)C=CC=Cc1ccc(Cl)cc1 + [H] | 344.6 |

FC(F)C=CC=Cc1cccs1

| bond | radicals formed | bond dissociation enthalpy (kJ/mol) |
| --- | --- | --- |
| C-C | [CH]=CC=CC(F)F + [c]1cccs1 | 521.0 |
| C-C | [CH]=CC(F)F + [CH]=Cc1cccs1 | 498.7 |
| C-H | FC(F)C=CC=Cc1cc[c]s1 + [H] | 492.3 |
| C-H | FC(F)C=CC=Cc1[c]ccs1 + [H] | 484.3 |
| C-H | FC(F)C=CC=Cc1c[c]cs1 + [H] | 484.2 |
| C-H | FC(F)[C]=CC=Cc1cccs1 + [H] | 474.1 |
| C-C | F[CH]F + [CH]=CC=Cc1cccs1 | 444.6 |
| C-H | FC(F)C=CC=[C]c1cccs1 + [H] | 437.0 |
| C-H | FC(F)C=C[C]=Cc1cccs1 + [H] | 436.0 |
| C-F | [F] + F[CH]C=CC=Cc1cccs1 | 405.8 |
| C-H | FC(F)C=[C]C=Cc1cccs1 + [H] | 405.6 |
| C-H | F[C](F)C=CC=Cc1cccs1 + [H] | 341.9 |

FCC=CC=COC(F)(F)F

| bond | radicals formed | bond dissociation enthalpy (kJ/mol) |
| --- | --- | --- |
| C-F | FCC=CC=CO[C](F)F + [F] | 535.5 |
| C-C | [CH]=CCF + [CH]=COC(F)(F)F | 502.9 |
| C-H | FCC=CC=[C]OC(F)(F)F + [H] | 473.9 |
| C-H | FC[C]=CC=COC(F)(F)F + [H] | 464.6 |
| C-O | [CH]=CC=CCF + [O]C(F)(F)F | 461.2 |
| C-H | FCC=C[C]=COC(F)(F)F + [H] | 443.1 |
| C-C | [CH2]F + [CH]=CC=COC(F)(F)F | 431.0 |
| C-H | FCC=[C]C=COC(F)(F)F + [H] | 429.7 |
| C-F | [F] + [CH2]C=CC=COC(F)(F)F | 382.0 |
| C-H | F[CH]C=CC=COC(F)(F)F + [H] | 332.0 |
| C-O | [O]C=CC=CCF + F[C](F)F | 296.9 |

N#CC=CC=CB(O)O

| bond | radicals formed | bond dissociation enthalpy (kJ/mol) |
| --- | --- | --- |
| B-O | N#CC=CC=C[B]O + [OH] | 608.4 |
| C-C | [C]#N + [CH]=CC=CB(O)O | 558.2 |
| C-C | [CH]=CC#N + [CH]=CB(O)O | 492.4 |
| C-B | [CH]=CC=CC#N + O[B]O | 488.7 |
| O-H | N#CC=CC=CB([O])O + [H] | 483.3 |
| C-H | N#C[C]=CC=CB(O)O + [H] | 450.1 |
| C-H | N#CC=CC=[C]B(O)O + [H] | 438.7 |
| C-H | N#CC=[C]C=CB(O)O + [H] | 429.0 |
| C-H | N#CC=C[C]=CB(O)O + [H] | 404.2 |